A molecule relaxed and distorted: calculated positions (pm); atoms in the order of the SMILES, hydrogens last

# COc1ccc(/C=N/C(=O)CCl)cc1

Relaxed:
atom x y z
C1 241.4 409.1 9.1
O2 120.8 358.5 63.6
C3 86.3 232.1 30.5
C4 161.6 148.9 -52.0
C5 115.5 20.3 -78.4
C6 -4.1 -26.0 -24.7
C7 -48.9 -160.7 -56.2
N8 -159.3 -208.9 -13.2
C9 -192.0 -337.6 -57.9
O10 -180.3 -375.3 -172.3
C11 -255.3 -425.4 47.5
Cl12 -153.8 -433.8 193.4
C13 -78.9 58.9 58.3
C14 -34.3 186.2 85.7
H15 237.2 411.1 -100.0
H16 251.0 510.2 46.8
H17 327.1 349.8 41.2
H18 254.6 182.3 -95.2
H19 173.8 -44.8 -142.2
H20 17.1 -220.9 -119.3
H21 -267.3 -525.7 8.2
H22 -351.2 -383.8 77.0
H23 -171.4 22.5 100.7
H24 -90.0 253.0 149.6

1507 zJ higher:
atom x y z
C1 224.4 407.1 12.5
O2 137.6 359.4 55.5
C3 109.2 232.9 39.9
C4 169.8 138.4 -48.8
C5 117.6 24.8 -76.3
C6 -9.5 -7.6 -32.1
C7 -51.4 -166.9 -46.0
N8 -166.1 -197.4 -1.2
C9 -189.3 -346.2 -52.0
O10 -176.5 -384.3 -169.6
C11 -250.8 -440.3 45.0
Cl12 -154.7 -444.9 203.5
C13 -81.1 56.5 67.0
C14 -50.1 193.1 85.6
H15 250.3 408.7 -107.6
H16 264.6 502.7 41.0
H17 347.3 351.4 38.8
H18 254.6 185.3 -93.9
H19 186.8 -67.0 -139.7
H20 13.5 -230.9 -126.1
H21 -263.1 -526.2 -11.4
H22 -347.7 -391.0 72.4
H23 -190.6 30.7 108.0
H24 -94.1 256.5 152.1